Heats of reaction, computed (isolated molecules, 298.15 K, machine-learned potential, ±3 kJ/mol)

reaction,type,ΔH (kJ/mol),Gibbs energy of reaction (kJ/mol)
OCC1CCN(C2CC2)CC1 + C → CC1CCN(C2CC2)CC1 + CO,exchange of groups with methane,21.7,13.9
OCC1CCN(C2CC2)CC1 + ClCl → OCC1CCN(C2CC2)C(Cl)C1 + Cl,chlorination of a saturated carbon,-153.7,-151.3
COC(=O)c1cscc1C(C)=O + CO → COC(=O)c1cscc1C(C)(O)OC,addition of methanol to the carbonyl group,-44.4,16.0
COC(=O)c1cscc1C(C)=O + ClCl → COC(=O)c1c(C(C)=O)csc1Cl + Cl,chlorination of the aromatic ring,-98.0,-96.7
C=Cc1[nH]ncc1C + O → Cc1cn[nH]c1C(C)O,addition of water to the C=C bond,-40.0,4.4
C=Cc1[nH]ncc1C + C → C=C + Cc1cn[nH]c1C,exchange of groups with methane,29.6,20.6